Calculated enthalpies of isomers (isolated molecules, 298.15 K, ±0.3 kcal/mol):

**C5H5Br**

isomer: relative enthalpy (kcal/mol)
- CC#C/C=C\Br: 26.4
- Br[C@H]1[C@H]2C=C[C@@H]12: 46.2
- C#C/C(C)=C/Br: 28.1
- BrC1C=CC=C1: 0.0
- C#C/C=C\CBr: 28.5

**C7H7N5O2**

- NC(=O)/C=C/c1nncnc1C(N)=O: 0.0
- NC(=O)/C=C\c1nncnc1C(N)=O: 2.2